Geometry (computed, gas phase, Å, at the energy minimum):

28
C12H14FN
H -1.0947 3.4800 -3.2558
H -1.1686 -3.9761 1.2603
C -0.4643 0.5154 -0.5821
C -0.6904 -3.2440 3.2080
H 1.2826 2.9667 -1.9025
H -0.0876 -2.3580 5.0562
H 0.9529 -0.4018 3.9275
H 1.9526 0.5075 1.8633
C -0.7156 -3.1765 1.8275
H 1.6457 2.3796 -3.5320
H -0.1251 -2.0326 0.1226
H -1.8704 2.0118 -3.8705
H -1.8334 0.7310 -2.1281
C 1.2214 2.0986 -2.5694
C -0.1374 -2.0785 1.2016
C -0.8284 0.9748 -1.8052
H -0.3806 2.5995 -4.6178
N -0.1334 1.6497 -2.7808
C 1.0982 0.1154 1.3240
C -0.0961 -2.2633 3.9805
C 0.4809 -1.1763 3.3377
F -1.2482 -4.3049 3.8184
C -0.9104 2.4831 -3.6735
C 0.7323 0.7639 0.1968
H 1.8171 1.2911 -2.1523
H 1.3609 1.5941 -0.0895
C 0.4579 -1.0511 1.9433
H -1.2177 -0.0993 -0.1082

Structure: CN(C)/C=C\C=C/c1ccc(F)cc1